Tautomers, calculated (isolated molecules, 298.15 K, from a machine-learned potential, ±3 kJ/mol):

| tautomer A | tautomer B | ΔH (A to B) (kJ/mol) | ΔG (A to B) (kJ/mol) | B at equilibrium (%) |
| --- | --- | --- | --- | --- |
| O=C(COC(F)(F)F)Nc1ccccn1 | O=C(COC(F)(F)F)N=c1cccc[nH]1 | 35 | 39 | <1 |
| O=C(COC(F)(F)F)Nc1ccccn1 | OC(=COC(F)(F)F)N=c1cccc[nH]1 | 131 | 132 | <1 |
| O=C(COC(F)(F)F)Nc1ccccn1 | OC(=COC(F)(F)F)Nc1ccccn1 | 83 | 85 | <1 |
| O=C(COC(F)(F)F)Nc1ccccn1 | OC(COC(F)(F)F)=Nc1ccccn1 | 36 | 40 | <1 |